**Spiral of single atoms of Na, Na28, calculated**

Start (Å):
Na (-1.72, -0.00, 0.04); Na (-1.30, -1.73, 0.06); Na (0.13, -2.42, 0.11); Na (1.70, -2.18, 0.07); Na (3.02, -1.03, 0.07); Na (3.42, 0.67, -0.02); Na (2.86, 2.36, 0.06); Na (1.63, 3.54, -0.01); Na (0.05, 4.06, 0.08); Na (-1.71, 4.04, -0.02); Na (-3.11, 3.22, 0.02); Na (-4.25, 2.14, -0.05); Na (-4.82, 0.27, 0.03); Na (-4.94, -1.41, 0.04); Na (-4.47, -3.00, -0.03); Na (-3.27, -4.42, -0.05); Na (-1.97, -5.22, 0.01); Na (-0.29, -5.69, -0.01); Na (1.52, -5.84, -0.11); Na (3.07, -5.17, 0.07); Na (4.56, -4.27, 0.02); Na (5.63, -3.01, -0.09); Na (6.47, -1.37, -0.02); Na (6.68, 0.27, -0.03); Na (6.62, 2.02, -0.08); Na (5.82, 3.58, 0.07); Na (4.94, 5.07, 0.07); Na (3.67, 6.19, 0.08)

Relaxed: Na28
Energy released: 74.9 eV, ±2%

Heated to 2200 K, 1.5 ps at each temperature: Na27 and Na